**Computed bond dissociation enthalpy by substituent (isolated molecules, 298.15 K, ±2 kJ/mol)**

substituent	molecule	product	bond dissociation enthalpy (kJ/mol)
acetyl	CCc1cccc(C(C)=O)c1	CCc1cc[c]c(C(C)=O)c1 + [H]	468.9
methyl	CCc1cccc(C)c1	CCc1cc[c]c(C)c1 + [H]	471.8
acetoxy	CCc1cccc(OC(C)=O)c1	CCc1cc[c]c(OC(C)=O)c1 + [H]	477.7
bromo	CCc1cccc(Br)c1	CCc1cc[c]c(Br)c1 + [H]	478.3
nitro	CCc1cccc([N+](=O)[O-])c1	CCc1cc[c]c([N+](=O)[O-])c1 + [H]	484.4

substituent	molecule	product	bond dissociation enthalpy (kJ/mol)
dimethylamino	C=CC1CCN(N(C)C)C1	C=CC1[CH]N(N(C)C)CC1 + [H]	377.1
ethynyl	C#CN1CCC(C=C)C1	C#CN1[CH]C(C=C)CC1 + [H]	381.5
formyl	C=CC1CCN(C=O)C1	C=CC1[CH]N(C=O)CC1 + [H]	383.4
acetoxy	C=CC1CCN(OC(C)=O)C1	C=CC1[CH]N(OC(C)=O)CC1 + [H]	388.6
methylsulfonyl	C=CC1CCN(S(C)(=O)=O)C1	C=CC1[CH]N(S(C)(=O)=O)CC1 + [H]	388.9

substituent	molecule	product	bond dissociation enthalpy (kJ/mol)
ethyl	CCCNCc1ccccc1	CCC[N]Cc1ccccc1 + [H]	394.8
vinyl	C=CCNCc1ccccc1	C=CC[N]Cc1ccccc1 + [H]	399.4
methylsulfonyl	CS(=O)(=O)CNCc1ccccc1	CS(=O)(=O)C[N]Cc1ccccc1 + [H]	403.9
phenyl	c1ccc(CNCc2ccccc2)cc1	c1ccc(C[N]Cc2ccccc2)cc1 + [H]	404.5
nitro	O=[N+]([O-])CNCc1ccccc1	O=[N+]([O-])C[N]Cc1ccccc1 + [H]	429.7